## Conformers of O=C(Nc1ccns1)N[C@]12CCCc3cocc3[C@H]1SCC2 (calculated, gas phase, atoms numbered as in the SMILES, hydrogens last, from a machine-learned potential, ±0.1 kcal/mol)

| conformer | shape | energy above the lowest (kcal/mol) |
| --- | --- | --- |
| 1 | O1-C2-N3-C4 2°; C2-N3-C4-C5 177°; O1-C2-N9-C10 12°; C2-N9-C10-C11 -69° | 0.00 |
| 2 | O1-C2-N3-C4 2°; C2-N3-C4-C5 178°; O1-C2-N9-C10 11°; C2-N9-C10-C11 -71° | 0.77 |
| 3 | O1-C2-N3-C4 1°; C2-N3-C4-C5 -4°; O1-C2-N9-C10 11°; C2-N9-C10-C11 -69° | 2.40 |